## Calculated geometry (isolated molecules, Å, at the energy minimum)

26
C8H13NO4
H -0.0605 -2.2231 -2.1624
H 0.9772 -1.2939 2.6276
C -0.1119 -3.5279 2.1413
H 0.7182 -3.5462 2.8483
C -0.2013 -1.8310 -1.1674
C 0.3836 -1.1500 1.7250
C 0.5588 4.4503 -0.2281
H -0.5058 -0.5669 1.9561
H 0.1120 5.4359 -0.2832
C 0.2269 2.3642 -1.2094
O -1.2425 0.0853 -0.1856
C -0.6196 -0.4484 -1.0793
H 0.0058 -3.7549 -0.3757
O -0.2099 3.6275 -1.1127
H -1.0402 -3.4077 2.7033
O -0.2888 0.2331 -2.2170
C -0.0652 -2.7006 -0.1293
H -0.4795 1.9848 -3.1829
H -0.1513 -4.4800 1.6174
H 0.9693 -0.5917 0.9975
H 1.5975 4.4785 -0.5461
N 0.0689 -2.4569 1.1885
O 1.1819 1.9285 -0.6274
H -1.6860 1.7359 -1.9023
H 0.5060 4.0599 0.7847
C -0.6435 1.5954 -2.1809

Structure: COC(=O)COC(=O)/C=C\N(C)C

29
C12H12O5
C 1.4592 3.7011 0.0179
C -1.1086 -3.0398 -0.1698
C -2.0201 -5.1209 -0.9905
C 0.3139 -0.7451 -1.0463
O 1.8190 2.4066 -0.4218
O -0.3651 1.8850 -0.2902
H 1.1145 4.8760 3.8324
H -1.1766 -5.8476 -2.8278
H 0.3891 -3.9313 -3.0756
H -0.1688 6.0084 3.3206
O 0.5812 4.8861 1.8251
O 0.6537 -1.9832 -1.4585
H -0.5090 4.2616 3.4756
C 1.2291 0.2167 -0.9066
C -1.9897 -4.1097 -0.0388
O 1.2939 2.7939 2.2513
H -2.7033 -5.9500 -0.8793
H -1.0630 -2.2701 0.5871
H 0.6194 4.0952 -0.5492
C -1.1610 -5.0638 -2.0844
C 1.1065 3.7015 1.4901
C 0.2338 5.0087 3.2099
H -2.6442 -4.1523 0.8200
C -0.2833 -3.9988 -2.2331
C -0.2706 -2.9932 -1.2757
C 0.7739 1.5495 -0.5099
H 2.2806 0.0411 -1.0681
H 2.3326 4.3293 -0.1364
H -0.7373 -0.5549 -0.8681

Structure: COC(=O)COC(=O)/C=C/Oc1ccccc1

24
C7H10O6S
C 4.2320 0.6519 -2.3531
C 1.9308 0.5486 -2.0133
S -3.0859 -0.4583 2.4504
O -3.7754 -1.6800 2.7354
O -0.4520 0.3176 -1.7334
C -0.4778 -0.5152 -0.6771
H -2.1975 0.7055 0.0110
C -1.7613 -0.8510 1.3608
O 2.0380 1.1188 -0.9636
O -3.7883 0.6700 1.9181
H -1.6648 0.9457 3.6993
C 0.6248 0.0871 -2.6247
H -3.0230 0.2649 4.6429
O 0.2831 -1.4341 -0.5251
H -1.1532 -1.7090 1.6161
H 0.4153 0.6732 -3.5147
H 4.4511 0.1619 -1.4088
C -1.5721 -0.1420 0.2520
H 4.2551 1.7289 -2.2137
C -2.2440 0.0525 3.9136
O 2.9420 0.2430 -2.8302
H 0.7020 -0.9656 -2.8864
H 4.9344 0.3462 -3.1188
H -1.6134 -0.7604 4.2631

Structure: COC(=O)COC(=O)/C=C/S(C)(=O)=O